**Binding of pairs of molecules, computed (gas phase, best geometry found, against the relaxed molecules far apart, from a machine-learned potential, ±0.1 kcal/mol)**

pair,energy gained on contact (kcal/mol),closest contact
phenol (Oc1ccccc1) with glyoxal (O=CC=O),6.0,H···O 1.96 Å
hydroxide ([OH-]) with fluoroform (FC(F)F),25.3,O···H 1.62 Å
C=C(O)CCC with uracil (O=c1cc[nH]c(=O)[nH]1),11.9,H···O 1.83 Å
uracil (O=c1cc[nH]c(=O)[nH]1) with hydrogen ([H][H]),1.2,H···H 2.26 Å
C=C(C)[C@@H](C)O with acetone (CC(C)=O),7.8,H···O 1.91 Å
CO[C@@](C)(N)O with ethylene (C=C),2.8,H···H 2.40 Å
NCNC(=O)O with ethylene oxide (C1CO1),9.7,H···O 1.72 Å
chloromethane (CCl) with neopentane (CC(C)(C)C),1.7,H···H 2.51 Å
tetramethylammonium (C[N+](C)(C)C) with hydroxylamine (NO),8.1,H···O 2.39 Å
hydrogen fluoride (F) with 2-pyridone (O=c1cccc[nH]1),15.5,H···O 1.55 Å
methanol (CO) with butane (CCCC),1.6,H···H 2.49 Å
hydronium ([OH3+]) with isobutane (CC(C)C),15.2,H···H 1.79 Å